Computed positions (Å), relaxed molecules. Atoms in the order of the SMILES, hydrogens last

CO[C@](O)(CCC(=O)O)C(C)(C)C

31
CO[C@](O)(CCC(=O)O)C(C)(C)C
C -2.756 0.113 0.822
O -1.683 0.502 -0.017
C -0.721 -0.503 -0.283
O -1.343 -1.631 -0.861
C -0.119 -1.066 1.012
C 0.247 -0.038 2.078
C 1.724 0.090 2.328
O 2.601 -0.537 1.794
O 1.977 1.027 3.267
C 0.277 0.141 -1.285
C 1.401 -0.840 -1.623
C 0.889 1.429 -0.732
C -0.470 0.497 -2.576
H -3.492 0.909 0.762
H -3.202 -0.823 0.488
H -2.438 0.006 1.862
H -1.682 -1.369 -1.721
H -0.867 -1.751 1.408
H 0.747 -1.672 0.763
H -0.200 -0.292 3.041
H -0.133 0.954 1.831
H 2.936 1.047 3.377
H 2.071 -0.991 -0.779
H 1.991 -0.435 -2.446
H 1.002 -1.804 -1.932
H 0.120 2.143 -0.443
H 1.538 1.236 0.118
H 1.508 1.885 -1.505
H -1.334 1.126 -2.378
H 0.205 1.037 -3.241
H -0.794 -0.391 -3.126

Bonds of each atom but hydrogen, with their lengths:
C1: O2 1.417, H14 1.086, H15 1.089, H16 1.093
O2: C1 1.417, C3 1.416
C3: O2 1.416, O4 1.412, C5 1.535, C10 1.554
O4: C3 1.412, H17 0.961
C5: C3 1.535, C6 1.525, H18 1.089, H19 1.086
C6: C5 1.525, C7 1.503, H20 1.092, H21 1.091
C7: C6 1.503, O8 1.203, O9 1.350
O8: C7 1.203
O9: C7 1.350, H22 0.965
C10: C3 1.554, C11 1.530, C12 1.529, C13 1.533
C11: C10 1.530, H23 1.088, H24 1.091, H25 1.088
C12: C10 1.529, H26 1.088, H27 1.087, H28 1.090
C13: C10 1.533, H29 1.087, H30 1.091, H31 1.094

Angles: C1–O2–C3 116°, O2–C3–O4 110°, O2–C3–C5 112°, O2–C3–C10 105°, O4–C3–C5 103°, O4–C3–C10 110°, C5–C3–C10 116°, C3–C5–C6 116°, C5–C6–C7 114°, C6–C7–O8 127°, C6–C7–O9 111°, O8–C7–O9 122°, C3–C10–C11 110°, C3–C10–C12 112°, C3–C10–C13 109°, C11–C10–C12 109°, C11–C10–C13 109°, C12–C10–C13 108°

OC[C@H](S)CCl

13
OC[C@H](S)CCl
O 1.233 1.161 0.204
C 0.046 1.005 -0.561
C -0.728 -0.159 0.024
S -1.268 0.184 1.727
C 0.053 -1.460 0.003
Cl 0.423 -1.965 -1.678
H 1.754 1.866 -0.182
H 0.287 0.783 -1.603
H -0.572 1.904 -0.516
H -1.650 -0.281 -0.545
H -0.063 0.570 2.161
H 1.003 -1.347 0.515
H -0.520 -2.262 0.453

Bonds of each atom but hydrogen, with their lengths:
O1: C2 1.421, H7 0.958
C2: O1 1.421, C3 1.515, H8 1.092, H9 1.092
C3: C2 1.515, S4 1.819, C5 1.518, H10 1.090
S4: C3 1.819, H11 1.338
C5: C3 1.518, Cl6 1.794, H12 1.085, H13 1.084
Cl6: C5 1.794

Angles: O1–C2–C3 108°, C2–C3–S4 112°, C2–C3–C5 113°, S4–C3–C5 109°, C3–C5–Cl6 111°